Conformers, calculated (gas phase, atoms numbered as in the SMILES, hydrogens last, machine-learned potential, ±0.4 kJ/mol)

**C=C[C@H](N)C(=O)OCC=O**

{"conformer": "1", "shape": "C1-C2-C3-N4 -117°; C2-C3-N4-H15 38°; C2-C3-C5-O6 96°; C3-C5-O7-C8 171°; C5-O7-C8-C9 -73°", "delta_e_kj_per_mol": 0.00}
{"conformer": "2", "shape": "C1-C2-C3-N4 5°; C2-C3-N4-H15 84°; C2-C3-C5-O6 138°; C3-C5-O7-C8 -171°; C5-O7-C8-C9 74°", "delta_e_kj_per_mol": 0.93}
{"conformer": "3", "shape": "C1-C2-C3-N4 -133°; C2-C3-N4-H15 -68°; C2-C3-C5-O6 94°; C3-C5-O7-C8 -177°; C5-O7-C8-C9 75°", "delta_e_kj_per_mol": 2.42}
{"conformer": "4", "shape": "C1-C2-C3-N4 -5°; C2-C3-N4-H15 -72°; C2-C3-C5-O6 111°; C3-C5-O7-C8 178°; C5-O7-C8-C9 175°", "delta_e_kj_per_mol": 2.77}
{"conformer": "5", "shape": "C1-C2-C3-N4 -119°; C2-C3-N4-H15 79°; C2-C3-C5-O6 137°; C3-C5-O7-C8 177°; C5-O7-C8-C9 -75°", "delta_e_kj_per_mol": 4.73}

**C=CO[C@H](/C=C/C#CC)c1ccccc1**

{"conformer": "1", "shape": "C1-C2-O3-C4 -3°; C2-O3-C4-C5 -165°; O3-C4-C5-C6 0°; O3-C4-C10-C11 39°", "delta_e_kj_per_mol": 0.00}
{"conformer": "2", "shape": "C1-C2-O3-C4 8°; C2-O3-C4-C5 -82°; O3-C4-C5-C6 -5°; O3-C4-C10-C11 -116°", "delta_e_kj_per_mol": 3.14}
{"conformer": "3", "shape": "C1-C2-O3-C4 8°; C2-O3-C4-C5 -82°; O3-C4-C5-C6 -6°; O3-C4-C10-C11 -113°", "delta_e_kj_per_mol": 3.16}
{"conformer": "4", "shape": "C1-C2-O3-C4 -176°; C2-O3-C4-C5 -167°; O3-C4-C5-C6 -131°; O3-C4-C10-C11 36°", "delta_e_kj_per_mol": 4.54}
{"conformer": "5", "shape": "C1-C2-O3-C4 1°; C2-O3-C4-C5 -79°; O3-C4-C5-C6 -130°; O3-C4-C10-C11 40°", "delta_e_kj_per_mol": 4.64}

**C=CO[C@H](/C=C\C#CC)c1ccccc1**

{"conformer": "1", "shape": "C1-C2-O3-C4 0°; C2-O3-C4-C5 -76°; O3-C4-C5-C6 135°; O3-C4-C10-C11 -165°", "delta_e_kj_per_mol": 0.00}
{"conformer": "2", "shape": "C1-C2-O3-C4 0°; C2-O3-C4-C5 -76°; O3-C4-C5-C6 134°; O3-C4-C10-C11 -157°", "delta_e_kj_per_mol": 0.26}
{"conformer": "3", "shape": "C1-C2-O3-C4 -4°; C2-O3-C4-C5 -164°; O3-C4-C5-C6 137°; O3-C4-C10-C11 -156°", "delta_e_kj_per_mol": 0.83}
{"conformer": "4", "shape": "C1-C2-O3-C4 -176°; C2-O3-C4-C5 -169°; O3-C4-C5-C6 135°; O3-C4-C10-C11 -156°", "delta_e_kj_per_mol": 6.54}
{"conformer": "5", "shape": "C1-C2-O3-C4 -1°; C2-O3-C4-C5 -161°; O3-C4-C5-C6 -151°; O3-C4-C10-C11 51°", "delta_e_kj_per_mol": 10.70}